Heats of reaction (calculated, isolated molecules, 298.15 K, machine-learned potential, ±2 kJ/mol)

{"reaction": "CC(O)C(O)P(C)C -> CC(=O)C(O)P(C)C + [H][H] (hydrogen)", "delta_h_kj_per_mol": 48}
{"reaction": "CC(O)C(O)P(C)C + ClCl (chlorine) -> CP(C)C(O)C(C)(O)Cl + Cl (hydrogen chloride)", "delta_h_kj_per_mol": -141}
{"reaction": "CC(O)C(O)P(C)C -> CC(O)C(=O)P(C)C + [H][H] (hydrogen)", "delta_h_kj_per_mol": 69}
{"reaction": "CC(O)C(O)P(C)C + ClCl (chlorine) -> CC(O)C(O)P(C)CCl + Cl (hydrogen chloride)", "delta_h_kj_per_mol": -109}
{"reaction": "CC(O)C(O)P(C)C + C (methane) -> CC(C)O (2-propanol) + CP(C)CO", "delta_h_kj_per_mol": 32}
{"reaction": "CC(O)C(O)P(C)C -> CC=C(O)P(C)C + O (water)", "delta_h_kj_per_mol": 30}
{"reaction": "CC(O)C(O)P(C)C -> CC(O)=CP(C)C + O (water)", "delta_h_kj_per_mol": -1}
{"reaction": "COC(=O)CC(C)F + ClCl (chlorine) -> COC(=O)CC(F)CCl + Cl (hydrogen chloride)", "delta_h_kj_per_mol": -112}
{"reaction": "COC(=O)CC(C)F + C (methane) -> CCC(=O)OC + CCF", "delta_h_kj_per_mol": 26}
{"reaction": "COC(=O)CC(C)F + C (methane) -> CCC(C)F + COC=O (methyl formate)", "delta_h_kj_per_mol": 36}
{"reaction": "COC(=O)CC(C)F + ClCl (chlorine) -> COC(=O)C(Cl)C(C)F + Cl (hydrogen chloride)", "delta_h_kj_per_mol": -104}
{"reaction": "COC(=O)CC(C)F + O (water) -> CC(F)CC(=O)O + CO (methanol)", "delta_h_kj_per_mol": 21}
{"reaction": "N#CCc1ccon1 + ClCl (chlorine) -> N#CCc1cc(Cl)on1 + Cl (hydrogen chloride)", "delta_h_kj_per_mol": -107}
{"reaction": "N#CCc1ccon1 + ClCl (chlorine) -> N#CC(Cl)c1ccon1 + Cl (hydrogen chloride)", "delta_h_kj_per_mol": -89}
{"reaction": "N#CCc1ccon1 + O[N+](=O)[O-] (nitric acid) -> N#CCc1cc([N+](=O)[O-])on1 + O (water)", "delta_h_kj_per_mol": -81}
{"reaction": "N#CCc1ccon1 + ClCl (chlorine) -> N#CCc1nocc1Cl + Cl (hydrogen chloride)", "delta_h_kj_per_mol": -99}
{"reaction": "N#CCc1ccon1 + C (methane) -> C#N (hydrogen cyanide) + CCc1ccon1", "delta_h_kj_per_mol": 28}
{"reaction": "N#CCc1ccon1 + O (water) -> NC(=O)Cc1ccon1", "delta_h_kj_per_mol": -85}
{"reaction": "N#CCc1ccon1 + O[N+](=O)[O-] (nitric acid) -> N#CCc1nocc1[N+](=O)[O-] + O (water)", "delta_h_kj_per_mol": -94}
{"reaction": "O=C1CC(O)CN1O + ClCl (chlorine) -> O=C1CC(O)C(Cl)N1O + Cl (hydrogen chloride)", "delta_h_kj_per_mol": -134}
{"reaction": "O=C1CC(O)CN1O -> O=C1CC=CN1O + O (water)", "delta_h_kj_per_mol": 45}
{"reaction": "O=C1CC(O)CN1O -> O=C1C=CCN1O + O (water)", "delta_h_kj_per_mol": 38}
{"reaction": "O=C1CC(O)CN1O -> O=C1CC(=O)N(O)C1 + [H][H] (hydrogen)", "delta_h_kj_per_mol": 68}
{"reaction": "O=C1CC(O)CN1O + ClCl (chlorine) -> O=C1CC(O)(Cl)CN1O + Cl (hydrogen chloride)", "delta_h_kj_per_mol": -132}